# Hydration of the carbonyl group with O by substituent (calculated, gas phase, 298.15 K, from a machine-learned potential, ±0.8 kcal/mol)

substituent	molecule	product	reaction enthalpy (kcal/mol)
acetamido	CCc1cccc(C(=O)CNC(C)=O)c1	CCc1cccc(C(O)(O)CNC(C)=O)c1	-5.0
methoxy	CCc1cccc(C(=O)COC)c1	CCc1cccc(C(O)(O)COC)c1	-6.5
methoxycarbonyl	CCc1cccc(C(=O)CC(=O)OC)c1	CCc1cccc(C(O)(O)CC(=O)OC)c1	-6.9
phenyl	CCc1cccc(C(=O)Cc2ccccc2)c1	CCc1cccc(C(O)(O)Cc2ccccc2)c1	-4.6
benzyl	CCc1cccc(C(=O)CCc2ccccc2)c1	CCc1cccc(C(O)(O)CCc2ccccc2)c1	-2.9
H	CCc1cccc(C(C)=O)c1	CCc1cccc(C(C)(O)O)c1	-2.8
hydroxy	CCc1cccc(C(=O)CO)c1	CCc1cccc(C(O)(O)CO)c1	-4.5
carbamoyl	CCc1cccc(C(=O)CC(N)=O)c1	CCc1cccc(C(O)(O)CC(N)=O)c1	-5.8
bromo	CCc1cccc(C(=O)CBr)c1	CCc1cccc(C(O)(O)CBr)c1	-6.2
isopropyl	CCc1cccc(C(=O)CC(C)C)c1	CCc1cccc(C(O)(O)CC(C)C)c1	-2.0
hydroxymethyl	CCc1cccc(C(=O)CCO)c1	CCc1cccc(C(O)(O)CCO)c1	-3.3
acetoxy	CCc1cccc(C(=O)COC(C)=O)c1	CCc1cccc(C(O)(O)COC(C)=O)c1	-5.7